Calculated vibrations (isolated molecules, harmonic)

N#C/C=C/C=C/C=C/S, C7H7NS

Vibrational wavenumbers, cm⁻¹: 47, 60, 132, 148, 162, 244, 274, 280, 298, 352, 447, 503, 508, 600, 788, 807, 829, 889, 932, 967, 972, 1013, 1020, 1170, 1179, 1224, 1276, 1314, 1319, 1330, 1359, 1606, 1657, 1666, 2267, 2702, 3146, 3153, 3157, 3171, 3174, 3191
Zero-point energy: 307.0 kJ/mol
Entropy at 298.15 K (vibrations below 60 cm^-1 counted as 60): 414.3 J/(mol K)
Rotational constants (GHz): 16.794, 0.303, 0.298

N#C/C=C/C=C\C=C\S, C7H7NS

Vibrational wavenumbers, cm⁻¹: 58, 91, 108, 151, 153, 206, 278, 289, 312, 413, 416, 528, 544, 641, 763, 821, 831, 857, 940, 962, 978, 1009, 1019, 1056, 1182, 1242, 1281, 1295, 1313, 1348, 1447, 1596, 1650, 1662, 2267, 2703, 3156, 3169, 3175, 3176, 3189, 3195
Zero-point energy: 307.9 kJ/mol
Entropy at 298.15 K (vibrations below 60 cm^-1 counted as 60): 416.9 J/(mol K)
Rotational constants (GHz): 3.312, 0.407, 0.362

N#C/C=C/C=C/C=C/[N+](=O)[O-], C7H6N2O2

Vibrational wavenumbers, cm⁻¹: 42, 55, 68, 134, 150, 163, 249, 255, 267, 348, 401, 494, 500, 544, 627, 709, 754, 818, 857, 900, 952, 988, 988, 1012, 1028, 1163, 1181, 1221, 1265, 1307, 1321, 1332, 1357, 1386, 1582, 1628, 1669, 1685, 2271, 3158, 3164, 3178, 3192, 3194, 3251
Zero-point energy: 315.9 kJ/mol
Entropy at 298.15 K (vibrations below 60 cm^-1 counted as 60): 436.0 J/(mol K)
Rotational constants (GHz): 8.151, 0.264, 0.256